# Calculated reaction enthalpies from bond strengths (isolated molecules, 298.15 K, bond dissociation enthalpies in kcal/mol, from a machine-learned potential, ±0.5 kcal/mol)

CC(C)c1ncccn1 + hydrogen peroxide, OO → CC(C)c1ncc(O)cn1 + water, O; broken C-H in CC(C)c1ncccn1 114.5, O-O in hydrogen peroxide, OO 50.1; formed C-O in CC(C)c1ncc(O)cn1 111.0, H-O in water, O 118.6; ΔH 164.6 - 229.6 = -65.0 kcal/mol

CCc1ccnc(OC)n1 + hydrogen peroxide, OO → CCc1ccnc(O)n1 + methyl hydroperoxide, COO; broken C-O in CCc1ccnc(OC)n1 107.2, O-O in hydrogen peroxide, OO 50.1; formed C-O in CCc1ccnc(O)n1 117.8, O-O in methyl hydroperoxide, COO 44.1; ΔH 157.3 - 161.9 = -4.6 kcal/mol